# Geometry and vibrations, computed (isolated molecules, Å, at the energy minimum)

## O=P(O)(O)O/C=C\c1cccs1, C6H7O4PS

19
O=P(O)(O)O/C=C\c1cccs1 C6H7O4PS
H -0.0706 -3.8980 -1.3224
O -3.1860 0.9769 1.4764
O -1.7489 3.0921 1.8025
H 0.6497 2.3521 1.0551
H -3.2410 0.9370 2.4350
C 1.2460 -0.7728 -0.3723
C 2.2534 -1.5125 -0.9471
S -0.2289 -1.6713 -0.3550
C 0.4663 1.3537 0.6880
H 2.4768 -3.5211 -1.8445
P -2.0189 1.9134 0.9943
C 0.5096 -3.0157 -1.1104
O -2.3971 2.1812 -0.5098
O -0.8239 0.8834 0.8630
H 2.3897 0.9979 0.0644
C 1.8330 -2.7967 -1.3714
H -2.7659 3.0606 -0.6286
C 1.3976 0.5740 0.1382
H 3.2590 -1.1343 -1.0554

Harmonic vibrations (cm^-1): 22, 34, 56, 86, 146, 162, 205, 236, 263, 354, 384, 429, 439, 468, 490, 541, 554, 603, 666, 706, 712, 761, 766, 842, 864, 893, 915, 932, 939, 963, 1047, 1064, 1069, 1089, 1100, 1222, 1239, 1289, 1335, 1374, 1424, 1474, 1557, 1708, 3190, 3208, 3223, 3227, 3251, 3853, 3855
Zero-point energy: 342 kJ/mol
Entropy at 298.15 K (vibrations below 60 cm^-1 counted as 60): 465.0 J/(mol K)
Rotational constants (GHz): 1.887, 0.381, 0.341

## C=C/C=C\O[Si](C)(C)C, C7H14OSi

23
C=C/C=C\O[Si](C)(C)C C7H14OSi
Si -0.6918 0.7983 1.0192
C 1.7061 -1.0359 -2.3764
H -2.6790 -0.6737 0.8580
H 1.7211 0.0377 -2.2393
H 0.8663 -2.8737 -1.5434
H 0.7021 2.8236 0.9251
H 0.9828 0.3716 2.7822
C 0.1999 -1.2534 -0.4382
H 2.4075 -2.6589 -3.5348
H -3.0895 0.8702 1.5961
C 2.4052 -1.5884 -3.3764
H -0.3836 -1.8744 0.2339
H -0.2077 -0.9272 2.7298
C -0.3625 2.6103 0.8296
H -2.8667 0.7598 -0.1511
H 2.9886 -0.9831 -4.0539
C 0.9059 -1.7979 -1.4387
H -0.8906 3.1834 1.5928
O 0.1731 0.0830 -0.2096
C -0.0774 0.1532 2.6520
C -2.4967 0.4007 0.8094
H -0.6210 0.6101 3.4804
H -0.6923 2.9648 -0.1468

Harmonic vibrations (cm^-1): 9, 57, 77, 132, 134, 154, 155, 159, 193, 194, 229, 277, 315, 364, 395, 598, 666, 674, 687, 697, 704, 767, 776, 796, 822, 869, 874, 893, 911, 929, 950, 1030, 1105, 1203, 1279, 1294, 1294, 1299, 1314, 1407, 1454, 1458, 1459, 1467, 1468, 1477, 1483, 1645, 1703, 3030, 3030, 3035, 3110, 3112, 3117, 3118, 3120, 3125, 3141, 3146, 3178, 3191, 3241
Zero-point energy: 502 kJ/mol
Entropy at 298.15 K (vibrations below 60 cm^-1 counted as 60): 472.6 J/(mol K)
Rotational constants (GHz): 2.591, 0.616, 0.590

## C=CC/C=C/O[Si](C)(C)C, C8H16OSi

26
C=CC/C=C/O[Si](C)(C)C C8H16OSi
O -1.1633 -0.5983 0.9726
H -0.5860 4.0169 -2.3916
H 2.3805 -1.4785 2.0961
Si 0.1978 -1.5513 0.9639
H -1.7581 3.0753 -0.3023
H 1.9107 0.1447 1.5986
H 0.6239 1.1211 -0.1090
H 0.4355 -3.8716 1.7601
H -0.1667 0.9900 -2.5633
C -1.3359 0.6560 0.4886
H -1.1848 -3.5837 1.1217
C -0.3787 -3.1470 1.7113
C -0.5080 2.9996 -2.0231
C -0.7211 2.8247 -0.5436
C -0.2428 2.0198 -2.8853
H -0.1055 2.2271 -3.9363
H 1.1674 -0.5904 3.0173
C 1.5363 -0.7916 2.0109
H -2.3665 0.9816 0.5652
H -0.7501 -2.9884 2.7237
C 0.7881 -1.8192 -0.7814
H 1.1582 -0.9043 -1.2433
H -0.1100 3.5678 -0.0226
H 1.6005 -2.5482 -0.7934
H -0.0182 -2.2085 -1.4045
C -0.4032 1.4564 -0.0303

Harmonic vibrations (cm^-1): 33, 38, 78, 96, 130, 134, 142, 155, 168, 191, 219, 226, 255, 289, 325, 342, 520, 561, 611, 634, 678, 694, 704, 733, 768, 779, 828, 868, 871, 886, 910, 932, 945, 967, 1023, 1056, 1136, 1199, 1254, 1293, 1294, 1298, 1306, 1325, 1368, 1386, 1449, 1454, 1460, 1460, 1467, 1468, 1477, 1478, 1690, 1709, 3015, 3030, 3031, 3034, 3049, 3110, 3111, 3117, 3121, 3123, 3123, 3143, 3154, 3166, 3172, 3239
Zero-point energy: 577 kJ/mol
Entropy at 298.15 K (vibrations below 60 cm^-1 counted as 60): 497.6 J/(mol K)
Rotational constants (GHz): 2.087, 0.542, 0.510